Heats of reaction, computed (gas phase, 298.15 K, from a machine-learned potential, ±2 kJ/mol)

reaction	reaction enthalpy (kJ/mol)	ΔG (kJ/mol)
C1=C(C2CO2)CC1 + Br ⇌ BrC1CCC1C1CO1	-95.4	-48.1
C1=C(C2CO2)CC1 + O ⇌ OC1CCC1C1CO1	-64.9	-16.0